## Electron affinities of radicals, calculated (gas phase, 298.15 K, ±2 kJ/mol)

radical                           anion                              electron affinity (kJ/mol)
[CH2]S(=O)(=O)c1cc(-c2ccccc2)no1  [CH2-]S(=O)(=O)c1cc(-c2ccccc2)no1  277.1
N#C[CH]SCC#N                      N#C[CH-]SCC#N                      243.0
[CH2]C(=O)NC(O)(C#N)CC(=O)O       [CH2-]C(=O)NC(O)(C#N)CC(=O)O       242.6
CC(=O)[N]C(O)(C#N)CC(=O)O         CC(=O)[N-]C(O)(C#N)CC(=O)O         373.4
CC(=O)NC([O])(C#N)CC(=O)O         CC(=O)NC([O-])(C#N)CC(=O)O         381.2
CC(=O)NC(O)(C#N)[CH]C(=O)O        CC(=O)NC(O)(C#N)[CH-]C(=O)O        304.1
CC(=O)NC(O)(C#N)CC([O])=O         CC(=O)NC(O)(C#N)CC(=O)[O-]         442.1